# Conformers, calculated (gas phase, atoms numbered as in the SMILES, hydrogens last, ±0.4 kJ/mol)

## O=C[C@H]1CCCC[C@H]1F

conformer	shape	relative energy (kJ/mol)
1	O1-C2-C3-C4 11°; C2 on C3 equatorial; F9 on C8 axial	0.00
2	O1-C2-C3-C4 11°; C2 on C3 axial; F9 on C8 equatorial	2.15
3	O1-C2-C3-C4 123°	23.85
4	O1-C2-C3-C4 0°	25.85
5	O1-C2-C3-C4 131°	27.86

## O=C[C@H]1CCCC[C@@H]1[N+](=O)[O-]

conformer	shape	relative energy (kJ/mol)
1	O1-C2-C3-C4 -110°; C7-C8-N9-O10 -98°; C2 on C3 equatorial; N9 on C8 equatorial	0.00
2	O1-C2-C3-C4 -132°; C7-C8-N9-O10 45°; C2 on C3 axial; N9 on C8 axial	3.66
3	O1-C2-C3-C4 97°; C7-C8-N9-O10 134°; C2 on C3 equatorial; N9 on C8 equatorial	9.23
4	O1-C2-C3-C4 9°; C7-C8-N9-O10 40°; C2 on C3 axial; N9 on C8 axial	9.36
5	O1-C2-C3-C4 -123°; C7-C8-N9-O10 84°	23.02

## O=[N+]([O-])[C@H]1CCCC[C@H]1Br

conformer	shape	relative energy (kJ/mol)
1	O1-N2-C4-C5 -3°; N2 on C4 equatorial; Br10 on C9 axial	0.00
2	O1-N2-C4-C5 100°; N2 on C4 axial; Br10 on C9 equatorial	6.71
3	O1-N2-C4-C5 180°	28.10

## O=[N+]([O-])[C@H]1CCCC[C@H]1CO

conformer	shape	relative energy (kJ/mol)
1	O1-N2-C4-C5 147°; C8-C9-C10-O11 -179°; C9-C10-O11-H24 -82°; N2 on C4 axial; C10 on C9 equatorial; hydrogen bond O11-H···O1 2.16 Å	0.00
2	O1-N2-C4-C5 89°; C8-C9-C10-O11 -176°; C9-C10-O11-H24 -170°; N2 on C4 axial; C10 on C9 equatorial	6.66
3	O1-N2-C4-C5 -41°; C8-C9-C10-O11 -156°; C9-C10-O11-H24 -83°; N2 on C4 equatorial; C10 on C9 axial; hydrogen bond O11-H···O1 2.10 Å	9.00
4	O1-N2-C4-C5 7°; C8-C9-C10-O11 174°; C9-C10-O11-H24 53°; N2 on C4 equatorial; C10 on C9 axial	12.28
5	O1-N2-C4-C5 -17°; C8-C9-C10-O11 60°; C9-C10-O11-H24 167°; N2 on C4 equatorial; C10 on C9 axial	13.91

## O=[N+]([O-])[C@H]1CCCC[C@@H]1CO

conformer	shape	relative energy (kJ/mol)
1	O1-N2-C4-C5 -74°; C8-C9-C10-O11 -61°; C9-C10-O11-H24 -170°; N2 on C4 equatorial; C10 on C9 equatorial	0.00
2	O1-N2-C4-C5 139°; C8-C9-C10-O11 163°; C9-C10-O11-H24 84°; N2 on C4 equatorial; C10 on C9 equatorial; hydrogen bond O11-H···O1 2.13 Å	2.77
3	O1-N2-C4-C5 -61°; C8-C9-C10-O11 60°; C9-C10-O11-H24 174°; N2 on C4 equatorial; C10 on C9 equatorial	3.08
4	O1-N2-C4-C5 -63°; C8-C9-C10-O11 62°; C9-C10-O11-H24 -74°; N2 on C4 equatorial; C10 on C9 equatorial	6.51
5	O1-N2-C4-C5 119°; C8-C9-C10-O11 167°; C9-C10-O11-H24 157°; N2 on C4 equatorial; C10 on C9 equatorial	8.56

## O=[N+]([O-])[C@H]1CCCC[C@H]1Cc1ccccc1

conformer	shape	relative energy (kJ/mol)
1	O1-N2-C4-C5 -94°; C8-C9-C10-C11 -175°; C9-C10-C11-C12 -101°; N2 on C4 axial; C10 on C9 equatorial	0.00
2	O1-N2-C4-C5 168°; C8-C9-C10-C11 -61°; C9-C10-C11-C12 106°; N2 on C4 equatorial; C10 on C9 axial	1.08
3	O1-N2-C4-C5 -63°; C8-C9-C10-C11 -64°; C9-C10-C11-C12 -77°; N2 on C4 axial; C10 on C9 equatorial	3.61
4	O1-N2-C4-C5 163°; C8-C9-C10-C11 -148°; C9-C10-C11-C12 -117°; N2 on C4 equatorial; C10 on C9 axial	10.59
5	O1-N2-C4-C5 -19°; C8-C9-C10-C11 52°; C9-C10-C11-C12 -89°; N2 on C4 equatorial; C10 on C9 axial	13.63